Enthalpies of isomers (computed, gas phase, 298.15 K, machine-learned potential, ±0.9 kJ/mol)

**C6H10O2S**

isomer	ΔH relative to the lowest isomer listed (kJ/mol)
CS/C(C)=C\CC(=O)O	0.0
CS/C(C)=C/CC(=O)O	6.2

**C8H12O4S**

isomer	ΔH relative to the lowest isomer listed (kJ/mol)
C=C(C)CC(=O)/C=C(\O)S(C)(=O)=O	0.0
C=C(C)CC(=O)/C=C(/O)S(C)(=O)=O	28.1